**Calculated bond strengths of O=C(c1ccco1)C1CC1 (gas phase, 298.15 K, ±0.5 kcal/mol)**

{"bond": "C-H", "radicals_formed": "O=C(c1[c]cco1)C1CC1 + [H]", "bond_dissociation_enthalpy_kcal_per_mol": 120.6}
{"bond": "C-H", "radicals_formed": "O=C(c1c[c]co1)C1CC1 + [H]", "bond_dissociation_enthalpy_kcal_per_mol": 120.1}
{"bond": "C-H", "radicals_formed": "O=C(c1cc[c]o1)C1CC1 + [H]", "bond_dissociation_enthalpy_kcal_per_mol": 119.5}
{"bond": "C-H", "radicals_formed": "O=C(c1ccco1)C1[CH]C1 + [H]", "bond_dissociation_enthalpy_kcal_per_mol": 109.5}
{"bond": "C-C", "radicals_formed": "O=[C]C1CC1 + [c]1ccco1", "bond_dissociation_enthalpy_kcal_per_mol": 107.4}
{"bond": "C-H", "radicals_formed": "O=C([C]1CC1)c1ccco1 + [H]", "bond_dissociation_enthalpy_kcal_per_mol": 106.8}
{"bond": "C-C", "radicals_formed": "O=[C]c1ccco1 + [CH]1CC1", "bond_dissociation_enthalpy_kcal_per_mol": 97.7}